# Computed electron affinities of radicals (gas phase, 298.15 K, ±0.5 kcal/mol)

| radical | anion | electron affinity (kcal/mol) |
| --- | --- | --- |
| O=C([CH]B(O)O)SCC1CCC1 | O=C([CH-]B(O)O)SCC1CCC1 | 64.5 |
| [O]B(O)CC(=O)SCC1CCC1 | O=C(CB([O-])O)SCC1CCC1 | 78.6 |
| CC(C)(C)C1=C[N]c2cc(S)ccc21 | CC(C)(C)c1c[n-]c2cc(S)ccc12 | 58.8 |
| CC(C)(C)c1c[nH]c2cc([S])ccc12 | CC(C)(C)c1c[nH]c2cc([S-])ccc12 | 50.3 |
| C1=N[N]c2cncnc21 | c1ncc2[n-]ncc2n1 | 80.7 |
| [O]B(OC(F)(F)F)c1cnoc1 | [O-]B(OC(F)(F)F)c1cnoc1 | 99.7 |
| [O]CCC1COC(=O)C1F | O=C1OCC(CC[O-])C1F | 60.8 |
| O=C1OCC(CCO)[C]1F | O=C1OCC(CCO)[C-]1F | 47.2 |
| C[N]c1cnc2nc(OCO)ncc2n1 | C[N-]c1cnc2nc(OCO)ncc2n1 | 68.8 |